Geometry, computed (gas phase, Å, at the energy minimum)

17
C5H8N2O2
H 3.29 0.90 -0.76
H -3.03 -0.25 0.88
C -2.08 -1.94 0.05
H 0.20 2.31 -0.50
C 0.29 -0.25 -0.07
N -2.08 -2.86 -0.65
H -1.90 -1.08 1.94
H 2.37 -0.08 -1.67
C 1.37 0.81 -0.16
C -2.07 -0.76 0.91
H 0.64 -1.12 0.50
H 1.61 1.17 0.84
H 0.04 -0.62 -1.07
O -1.16 1.42 0.86
C -0.98 0.25 0.57
N 2.55 0.21 -0.72
O 0.94 1.89 -0.97
SMILES: N#CCC(=O)C[C@@H](N)O

21
C6H9BF2O3
C -0.17 0.42 -0.86
C -1.14 1.77 -2.72
C -0.28 -1.59 0.38
H -0.27 -2.67 0.30
H -0.49 -2.88 2.59
H -1.18 2.05 -3.76
C -0.52 -1.81 2.78
C -0.40 -0.98 1.56
H -0.42 0.09 1.70
H 0.32 0.29 -3.00
F 0.48 -1.52 3.67
O -0.16 -1.03 -0.83
H 2.23 -0.58 -0.73
H -1.03 0.79 -0.30
H 2.06 2.53 0.53
H -1.79 2.30 -2.03
C -0.32 0.81 -2.30
O 2.36 0.30 -0.37
F -1.68 -1.53 3.44
B 1.20 1.00 -0.29
O 1.19 2.24 0.25
SMILES: C=C[C@@H](O/C=C/C(F)F)B(O)O